**Conformers of C[Si](C)(C)[C@H](O)[C@H](O)CN, calculated (gas phase, atoms numbered as in the SMILES, hydrogens last, ±0.004 eV)**

conformer,shape,energy above the lowest (eV)
1,C1-Si2-C5-O6 -72°; Si2-C5-O6-H21 -178°; Si2-C5-C7-O8 180°; C5-C7-O8-H23 -155°; C5-C7-C9-N10 167°; hydrogen bond O6-H···O8 2.22 Å; hydrogen bond O8-H···N10 2.07 Å,0.000
2,C1-Si2-C5-O6 171°; Si2-C5-O6-H21 -78°; Si2-C5-C7-O8 178°; C5-C7-O8-H23 -24°; C5-C7-C9-N10 59°; hydrogen bond O6-H···N10 2.00 Å; hydrogen bond O8-H···O6 2.13 Å,0.004
3,C1-Si2-C5-O6 44°; Si2-C5-O6-H21 172°; Si2-C5-C7-O8 179°; C5-C7-O8-H23 -102°; C5-C7-C9-N10 75°; hydrogen bond O8-H···N10 2.07 Å,0.032
4,C1-Si2-C5-O6 -154°; Si2-C5-O6-H21 40°; Si2-C5-C7-O8 -55°; C5-C7-O8-H23 -87°; C5-C7-C9-N10 69°; hydrogen bond O8-H···N10 2.15 Å,0.078
5,C1-Si2-C5-O6 77°; Si2-C5-O6-H21 48°; Si2-C5-C7-O8 -51°; C5-C7-O8-H23 -160°; C5-C7-C9-N10 174°; hydrogen bond O8-H···N10 2.15 Å,0.080